Calculated positions (Å) and forces (eV/Å, ±0.009), distorted molecules. Atoms in the order of the SMILES, hydrogens last

O=C=C(Cc1ccncc1)c1ccccc1

Energy above the relaxed shape: 0.473 eV

atom x y z Fx Fy Fz
O1 0.371 -3.949 -0.130 0.063 0.289 -0.227
C2 0.156 -2.824 -0.349 -0.213 -0.494 0.496
C3 -0.105 -1.545 -0.524 1.856 0.276 -1.886
C4 0.876 -0.799 -1.495 0.624 -0.587 2.305
C5 1.698 0.246 -0.748 0.601 1.824 0.448
C6 2.181 1.415 -1.435 -1.135 -2.418 0.403
C7 2.936 2.333 -0.751 0.259 0.185 -1.252
N8 3.263 2.226 0.524 0.533 1.175 0.440
C9 2.789 1.214 1.212 -0.551 -0.863 -0.843
C10 2.012 0.207 0.627 -0.487 -1.094 -0.426
C11 -1.235 -0.891 0.053 -1.737 1.555 0.169
C12 -2.150 -1.573 0.873 1.692 -2.045 -0.459
C13 -3.260 -1.006 1.401 -0.106 1.970 -0.566
C14 -3.529 0.345 1.132 0.178 0.469 -0.347
C15 -2.655 1.081 0.309 -0.146 -0.269 0.295
C16 -1.528 0.469 -0.254 -1.001 -1.725 1.680
H17 1.600 -1.502 -1.908 -0.198 -0.181 -0.107
H18 0.380 -0.320 -2.300 -0.733 0.290 -0.748
H19 1.950 1.459 -2.492 0.179 0.484 -0.006
H20 3.344 3.149 -1.343 0.034 0.151 0.468
H21 3.061 1.176 2.241 0.073 -0.117 0.641
H22 1.675 -0.660 1.220 0.164 0.631 -0.226
H23 -1.933 -2.653 1.062 -0.307 0.956 -0.016
H24 -3.901 -1.568 2.000 -0.950 -0.769 0.857
H25 -4.410 0.838 1.538 0.235 -0.200 -0.026
H26 -2.826 2.148 0.130 -0.034 -0.519 0.023
H27 -0.863 1.022 -0.821 1.106 1.029 -1.095

Bond to hydrogen, length, relaxed length, force on H away from its neighbour:
C4–H17 1.090 1.092 0.026
C4–H18 1.060 1.093 1.042
C6–H19 1.083 1.083 -0.013
C7–H20 1.088 1.083 -0.129
C9–H21 1.065 1.082 0.642
C10–H22 1.103 1.081 -0.668
C12–H23 1.118 1.083 -0.986
C13–H24 1.042 1.081 1.492
C14–H25 1.088 1.080 -0.291
C15–H26 1.095 1.082 -0.504
C16–H27 1.034 1.081 1.862

OC/C=C/C=C/C=C/c1ccco1

Energy above the relaxed shape: 0.466 eV

atom x y z Fx Fy Fz
O1 2.477 5.277 -1.797 0.657 0.496 0.874
C2 1.662 4.375 -2.482 -2.117 0.239 0.692
C3 1.683 3.020 -1.899 0.542 -1.024 0.255
C4 0.613 2.390 -1.360 0.896 0.336 0.002
C5 0.698 1.072 -0.762 0.594 1.355 -0.851
C6 -0.336 0.468 -0.228 -3.175 0.577 0.204
C7 -0.325 -0.822 0.330 2.088 -1.944 0.484
C8 -1.356 -1.492 0.852 -2.008 0.876 1.001
C9 -1.352 -2.754 1.545 2.697 0.219 -1.593
C10 -2.297 -3.512 2.064 -3.001 -1.641 1.768
C11 -1.706 -4.761 2.510 1.052 1.044 -0.783
C12 -0.389 -4.644 2.150 -0.726 -0.843 0.349
O13 -0.150 -3.480 1.563 -0.232 1.663 -0.472
H14 2.268 5.231 -0.848 0.078 -0.036 -0.677
H15 0.601 4.725 -2.453 0.536 -0.113 -0.217
H16 1.970 4.367 -3.499 0.420 0.063 -0.841
H17 2.681 2.536 -1.907 -0.745 0.109 0.098
H18 -0.341 2.912 -1.309 0.072 -0.141 -0.117
H19 1.624 0.558 -0.767 0.958 -0.265 -0.100
H20 -1.328 0.985 -0.252 0.836 -0.377 0.068
H21 0.673 -1.333 0.356 -0.930 0.446 -0.068
H22 -2.352 -0.978 0.933 0.973 -0.505 -0.321
H23 -3.371 -3.257 2.190 1.125 -0.104 -0.225
H24 -2.143 -5.600 2.987 -0.431 -0.360 0.249
H25 0.464 -5.301 2.184 -0.160 -0.072 0.220

Bond to hydrogen, length, relaxed length, force on H away from its neighbour:
O1–H14 0.973 0.959 -0.675
C2–H15 1.118 1.093 -0.550
C2–H16 1.063 1.089 0.926
C3–H17 1.109 1.085 -0.719
C4–H18 1.089 1.086 -0.136
C5–H19 1.059 1.085 0.967
C6–H20 1.119 1.086 -0.917
C7–H21 1.122 1.084 -1.032
C8–H22 1.124 1.083 -1.117
C10–H23 1.111 1.075 -1.137
C11–H24 1.059 1.076 0.575
C12–H25 1.077 1.075 -0.076

CC(=O)O[C@@H]1CC[C@@H](O)C1=O

Energy above the relaxed shape: 1.392 eV

atom x y z Fx Fy Fz
C1 -3.316 0.121 -0.915 0.187 0.106 0.614
C2 -1.928 0.097 -0.355 2.301 0.709 6.348
O3 -1.571 0.267 1.035 -2.046 -1.060 -8.523
O4 -1.017 -0.108 -1.326 -0.789 0.272 1.493
C5 0.340 -0.127 -0.890 0.387 -0.009 0.021
C6 0.795 -1.366 -0.126 -0.048 -0.073 0.008
C7 2.009 -0.854 0.667 0.017 0.040 -0.024
C8 1.545 0.504 1.175 0.000 -0.034 0.066
O9 2.593 1.362 1.540 0.030 0.005 -0.038
C10 0.736 1.046 0.012 -0.123 0.100 0.141
O11 0.554 2.215 -0.216 0.025 -0.057 -0.058
H12 -3.388 0.909 -1.662 0.059 0.034 0.025
H13 -3.528 -0.824 -1.409 0.052 -0.063 0.018
H14 -4.025 0.295 -0.114 -0.011 -0.004 -0.022
H15 0.919 -0.016 -1.809 -0.036 -0.011 -0.009
H16 1.038 -2.193 -0.787 0.015 0.002 -0.018
H17 0.010 -1.683 0.558 -0.014 0.035 -0.004
H18 2.306 -1.527 1.466 -0.015 -0.006 -0.009
H19 2.867 -0.706 0.007 -0.004 -0.005 0.014
H20 0.838 0.358 2.000 0.014 0.020 -0.050
H21 2.280 2.260 1.383 -0.002 -0.005 0.008

Bond to hydrogen, length, relaxed length, force on H away from its neighbour:
C1–H12 1.088 1.088 0.004
C1–H13 1.087 1.087 0.036
C1–H14 1.084 1.084 -0.010
C5–H15 1.092 1.092 -0.013
C6–H16 1.086 1.086 0.013
C6–H17 1.088 1.088 -0.003
C7–H18 1.086 1.086 -0.007
C7–H19 1.093 1.093 -0.012
C8–H20 1.096 1.096 -0.049
O9–H21 0.964 0.964 -0.005